# Vibrations (computed, isolated molecules, harmonic)

## C/N=C(\C)B(O)O, C3H8BNO2

Harmonic vibrations (cm^-1): 60, 83, 130, 175, 206, 297, 360, 441, 449, 545, 586, 680, 715, 730, 966, 1006, 1022, 1063, 1079, 1096, 1142, 1206, 1392, 1417, 1432, 1466, 1488, 1490, 1497, 1517, 1661, 3016, 3033, 3079, 3095, 3139, 3150, 3730, 3858
Zero-point energy: 320 kJ/mol
Entropy at 298.15 K (vibrations below 60 cm^-1 counted as 60): 376.7 J/(mol K)
Rotational constants (GHz): 4.451, 1.839, 1.323

## C[S@@](=O)[C@@H]1C(=O)N[C@H]1[SiH3], C4H9NO2SSi

Harmonic vibrations (cm^-1): 67, 76, 114, 126, 166, 180, 218, 263, 276, 345, 364, 428, 504, 541, 615, 648, 698, 738, 796, 835, 923, 934, 957, 960, 961, 988, 997, 1039, 1116, 1146, 1159, 1212, 1258, 1297, 1339, 1378, 1457, 1472, 1848, 2255, 2263, 2264, 3044, 3046, 3102, 3149, 3167, 3617
Zero-point energy: 337 kJ/mol
Entropy at 298.15 K (vibrations below 60 cm^-1 counted as 60): 431.0 J/(mol K)
Rotational constants (GHz): 1.819, 0.844, 0.696

## C=CCCc1cccc(C2CCC2)c1, C14H18

Harmonic vibrations (cm^-1): 20, 33, 57, 87, 100, 116, 124, 227, 258, 270, 310, 320, 389, 428, 468, 541, 556, 631, 651, 658, 717, 742, 780, 787, 808, 844, 903, 911, 915, 936, 938, 950, 952, 954, 993, 996, 1016, 1023, 1035, 1042, 1046, 1093, 1124, 1139, 1185, 1195, 1204, 1224, 1242, 1254, 1260, 1264, 1273, 1285, 1291, 1306, 1322, 1330, 1345, 1371, 1383, 1458, 1481, 1484, 1487, 1492, 1504, 1520, 1527, 1636, 1655, 1695, 3025, 3038, 3053, 3061, 3064, 3069, 3070, 3093, 3116, 3121, 3134, 3136, 3145, 3150, 3168, 3175, 3197, 3234
Zero-point energy: 739 kJ/mol
Entropy at 298.15 K (vibrations below 60 cm^-1 counted as 60): 489.9 J/(mol K)
Rotational constants (GHz): 1.645, 0.275, 0.251

## O=C(Cc1nn[nH]n1)N(C(=O)Nc1ccccc1)c1cnco1, C13H11N7O3

Harmonic vibrations (cm^-1): 22, 27, 36, 44, 47, 59, 66, 71, 96, 122, 136, 210, 226, 258, 301, 330, 355, 366, 395, 413, 446, 459, 514, 567, 578, 602, 624, 653, 659, 701, 719, 736, 743, 744, 764, 769, 796, 850, 855, 863, 873, 877, 924, 925, 944, 958, 986, 989, 1005, 1016, 1037, 1042, 1054, 1067, 1110, 1119, 1137, 1150, 1174, 1192, 1202, 1204, 1212, 1247, 1255, 1266, 1285, 1322, 1339, 1354, 1361, 1378, 1391, 1447, 1484, 1497, 1537, 1544, 1561, 1605, 1650, 1655, 1670, 1750, 1803, 3079, 3133, 3174, 3188, 3198, 3211, 3255, 3278, 3286, 3469, 3660
Zero-point energy: 656 kJ/mol
Entropy at 298.15 K (vibrations below 60 cm^-1 counted as 60): 606.6 J/(mol K)
Rotational constants (GHz): 0.340, 0.159, 0.113